# Enthalpies of isomers, calculated (gas phase, 298.15 K)

## C9H9ClOS (±2 kJ/mol)

isomer: ΔH relative to the lowest isomer listed (kJ/mol)
- CSCC(=O)c1cccc(Cl)c1: 0
- CSc1cccc(Cl)c1C(C)=O: 5
- CSc1cccc(C(=O)CCl)c1: 7
- O=C1[C@@H](Cl)CC[C@H]1c1cccs1: 16
- S=C(Cc1ccccc1)OCCl: 40
- C=Cc1c(Cl)ccc(CO)c1S: 69

## C9H20N2 (±2 kJ/mol)

- CC(C)(C)N1CCC(N)CC1: 0
- CN1CCN(C(C)(C)C)CC1: 44
- CCN1CCN(C(C)C)CC1: 44
- CCN1CCC(N(C)C)CC1: 59
- CC(C)(C)C1CCN(N)CC1: 60
- CCC1CCN(N(C)C)CC1: 111

## C13H25NOS (±1.1 kJ/mol)

- ON[C@H]1CCCC[C@@H]2CCSCCC[C@@H]2C1: 0
- ON[C@H]1CCCC[C@H]2CCSCCC[C@H]2C1: 1
- ON[C@H]1CCCC[C@H]2CCSCCC[C@@H]2C1: 5
- ON[C@H]1CCCC[C@@H]2CCSCCC[C@H]2C1: 14

## C14H19NO (±3 kJ/mol)

- NC(=O)[C@H]1CCC[C@@H](Cc2ccccc2)C1: 0
- CC(=O)N1CCC(Cc2ccccc2)CC1: 42
- CC(C)(C)c1cccc(/C=C/CC(N)=O)c1: 60
- C=Cc1cccc(NC(=O)CC(C)(C)C)c1: 76
- CC(=O)NC/C=C/c1cccc(C(C)C)c1: 82
- CC(C)[C@H](NC(=O)c1ccccc1)C1CC1: 121
- CC(C)c1cccc(C(=O)NCC2CC2)c1: 123
- CN(C)[C@H]1CCC(=O)[C@H](c2ccccc2)C1: 134
- Nc1ccc(C[C@H](CC=O)C2CCC2)cc1: 179
- C=C[C@H](COC)C[C@@H](C=C)c1ccncc1: 285
- C=C(CO/C=C/N(C)C)Cc1ccccc1: 298
- CC[C@H]1[C@H](/C=N/O)[C@@H]1[C@H](C)c1ccccc1: 311

## C12H15N3O (±1.1 kJ/mol)

- C=C[C@H](N/C=C/c1ccc(N)cc1)C(N)=O: 0
- C=C[C@H](N/C=C\c1ccc(N)cc1)C(N)=O: 4

## C11H11ClN2O2 (±1.1 kJ/mol)

- C=C[C@H](N/C=C\[N+](=O)[O-])c1ccc(Cl)cc1: 0
- C=C[C@H](N/C=C/[N+](=O)[O-])c1ccc(Cl)cc1: 10

## C4H7OP (±1.2 kJ/mol)

- C=C[P@H]CC=O: 0
- CC#CC[P@H]O: 3
- C#C[P@H]COC: 147

## C8H5ClO (±1.9 kJ/mol)

- Clc1cc2ccccc2o1: 0
- O=C=Cc1ccc(Cl)cc1: 37